Deprotonation enthalpies (calculated, isolated molecules, 298.15 K, ±1.9 kJ/mol)

**CCCC(=O)COOC**

| ion formed | atom | deprotonation enthalpy (kJ/mol) |
| --- | --- | --- |
| CC[CH-]C(=O)COOC | C | 1517.6 |

**CN(CC#N)N=O**

| ion formed | atom | deprotonation enthalpy (kJ/mol) |
| --- | --- | --- |
| CN([CH-]C#N)N=O | C | 1454.2 |

**COCC(C)C(=O)O**

| ion formed | atom | deprotonation enthalpy (kJ/mol) |
| --- | --- | --- |
| COCC(C)C(=O)[O-] | O | 1435.5 |
| COC[C-](C)C(=O)O | C | 1516.4 |

**O=C1CC([SiH3])CO1**

| ion formed | atom | deprotonation enthalpy (kJ/mol) |
| --- | --- | --- |
| O=C1[CH-]C([SiH3])CO1 | C | 1520.9 |

**NCCSc1cnns1**

| ion formed | atom | deprotonation enthalpy (kJ/mol) |
| --- | --- | --- |
| [NH-]CCSc1cnns1 | N | 1580.0 |